## Conformers, calculated (isolated molecules, atoms numbered as in the SMILES, hydrogens last, ±0.4 kJ/mol)

### CS(=O)(=O)[C@@H](c1ccccc1)C(F)(F)F

| conformer | shape | ΔE (kJ/mol) |
| --- | --- | --- |
| 1 | C1-S2-C5-C6 -48°; S2-C5-C6-C7 98°; S2-C5-C12-F13 -53° | 0.0 |
| 2 | C1-S2-C5-C6 -180°; S2-C5-C6-C7 71°; S2-C5-C12-F13 68° | 1.7 |

### CS(=O)(=O)C(c1ccccc1)S(C)(=O)=O

| conformer | shape | ΔE (kJ/mol) |
| --- | --- | --- |
| 1 | C1-S2-C5-C6 -161°; S2-C5-C6-C7 141°; S2-C5-S12-C13 73° | 0.0 |
| 2 | C1-S2-C5-C6 170°; S2-C5-C6-C7 -70°; S2-C5-S12-C13 171° | 9.7 |
| 3 | C1-S2-C5-C6 -60°; S2-C5-C6-C7 122°; S2-C5-S12-C13 35° | 18.6 |
| 4 | C1-S2-C5-C6 53°; S2-C5-C6-C7 63°; S2-C5-S12-C13 179° | 26.9 |

### CS(=O)(=O)[C@@H](c1ccccc1)c1ccc(Cl)cc1

| conformer | shape | ΔE (kJ/mol) |
| --- | --- | --- |
| 1 | C1-S2-C5-C6 51°; S2-C5-C6-C7 47°; S2-C5-C12-C13 83° | 0.0 |
| 2 | C1-S2-C5-C6 175°; S2-C5-C6-C7 -132°; S2-C5-C12-C13 114° | 3.6 |
| 3 | C1-S2-C5-C6 -86°; S2-C5-C6-C7 -153°; S2-C5-C12-C13 72° | 10.2 |
| 4 | C1-S2-C5-C6 -41°; S2-C5-C6-C7 -69°; S2-C5-C12-C13 131° | 11.2 |

### CS(=O)(=O)[C@@H](c1ccccc1)c1ccc(N)cc1

| conformer | shape | ΔE (kJ/mol) |
| --- | --- | --- |
| 1 | C1-S2-C5-C6 51°; S2-C5-C6-C7 49°; S2-C5-C12-C13 83°; C14-C15-N16-H30 -27° | 0.0 |
| 2 | C1-S2-C5-C6 -180°; S2-C5-C6-C7 102°; S2-C5-C12-C13 130°; C14-C15-N16-H30 -157° | 0.4 |
| 3 | C1-S2-C5-C6 176°; S2-C5-C6-C7 -128°; S2-C5-C12-C13 -65°; C14-C15-N16-H30 -157° | 2.5 |
| 4 | C1-S2-C5-C6 54°; S2-C5-C6-C7 67°; S2-C5-C12-C13 129°; C14-C15-N16-H30 27° | 3.7 |